# Calculated binding of pairs of molecules (gas phase, best geometry found, against the relaxed molecules far apart, ±0.4 kJ/mol)

{"pair": "CC#CS with CSC (dimethyl sulfide)", "energy_gained_on_contact_kj_per_mol": 16.3, "closest_contact": "C···H 2.82 Å"}
{"pair": "CN(C)[SiH2]CN with F (hydrogen fluoride)", "energy_gained_on_contact_kj_per_mol": 57.6, "closest_contact": "N···H 1.64 Å"}
{"pair": "OC=O with N#N (nitrogen)", "energy_gained_on_contact_kj_per_mol": 8.0, "closest_contact": "H···N 2.23 Å"}
{"pair": "[NH4+] (ammonium) with C=O (formaldehyde)", "energy_gained_on_contact_kj_per_mol": 85.8, "closest_contact": "H···O 1.67 Å"}
{"pair": "C/C=C/C=C=O with O=c1cccc[nH]1 (2-pyridone)", "energy_gained_on_contact_kj_per_mol": 26.2, "closest_contact": "C···H 2.39 Å"}
{"pair": "Cc1cccs1 with CN (methylamine)", "energy_gained_on_contact_kj_per_mol": 14.6, "closest_contact": "C···H 2.59 Å"}
{"pair": "NC(=O)C1=CC1 with CNC(C)=O (N-methylacetamide)", "energy_gained_on_contact_kj_per_mol": 44.6, "closest_contact": "H···O 1.89 Å"}
{"pair": "NCC1=C[C@@H]1O with CC#N (acetonitrile)", "energy_gained_on_contact_kj_per_mol": 26.0, "closest_contact": "H···N 2.23 Å"}

17
CC#CS and CSC, energy gained on contact 16.3 kJ/mol
C -1.438 -0.019 -2.060
C -0.197 0.679 -1.744
C 0.842 1.237 -1.475
S 2.209 2.123 -1.025
H -2.139 0.652 -2.554
H -1.239 -0.852 -2.733
H -1.897 -0.409 -1.153
H 3.115 1.186 -1.335
C -0.468 0.629 2.069
S -0.984 -1.043 1.648
C 0.599 -1.668 1.062
H 0.294 0.610 2.846
H -1.343 1.155 2.444
H -0.088 1.143 1.188
H 0.445 -2.693 0.735
H 0.954 -1.071 0.224
H 1.334 -1.658 1.865

20
CN(C)[SiH2]CN and F, energy gained on contact 57.6 kJ/mol
C 0.646 0.950 -1.556
N 0.996 -0.083 -0.599
C 2.318 0.073 -0.032
Si -0.072 -1.338 -0.157
C -1.100 -0.901 1.367
N -1.573 0.496 1.258
H 1.351 0.957 -2.393
H -0.357 0.787 -1.945
H 0.668 1.944 -1.096
H 2.406 0.998 0.549
H 2.553 -0.763 0.626
H 3.077 0.105 -0.819
H 0.709 -2.547 0.187
H -0.990 -1.582 -1.282
H -1.971 -1.558 1.411
H -0.523 -1.071 2.282
H -0.774 1.117 1.205
H -2.099 0.766 2.080
F -2.845 0.891 -0.969
H -2.420 0.759 -0.117

7
OC=O and N#N, energy gained on contact 8.0 kJ/mol
O 1.066 0.348 -0.594
C 0.792 1.122 0.462
O -0.156 0.989 1.184
H 0.364 -0.316 -0.651
H 1.557 1.893 0.573
N -1.355 -1.739 -0.603
N -2.270 -2.297 -0.371